Conformers (computed, gas phase, atoms numbered as in the SMILES, hydrogens last, ±0.4 kJ/mol)

**CC(=O)/C=C(\O)OC(C)=O**

| conformer | shape | ΔE (kJ/mol) |
| --- | --- | --- |
| 1 | C1-C2-C4-C5 -180°; C4-C5-O6-H15 0°; C4-C5-O7-C8 3°; C5-O7-C8-C9 180°; hydrogen bond O6-H···O3 1.56 Å | 0.00 |
| 2 | C1-C2-C4-C5 -179°; C4-C5-O6-H15 0°; C4-C5-O7-C8 148°; C5-O7-C8-C9 -29°; hydrogen bond O6-H···O3 1.48 Å | 11.32 |

**CC(=O)c1c(NN)cc(NC(=O)Nc2cnoc2)cc1C(N)=O**

| conformer | shape | ΔE (kJ/mol) |
| --- | --- | --- |
| 1 | C1-C2-C4-C5 -142°; C4-C5-N6-N7 -170°; C5-N6-N7-H28 101°; C8-C9-N10-C11 161°; C9-N10-C11-O12 2°; hydrogen bond N6-H···O3 1.89 Å | 0.00 |
| 2 | C1-C2-C4-C5 -138°; C4-C5-N6-N7 -170°; C5-N6-N7-H28 100°; C8-C9-N10-C11 169°; C9-N10-C11-O12 2°; hydrogen bond N6-H···O3 1.92 Å | 2.42 |
| 3 | C1-C2-C4-C5 142°; C4-C5-N6-N7 170°; C5-N6-N7-H28 141°; C8-C9-N10-C11 -168°; C9-N10-C11-O12 -3°; hydrogen bond N6-H···O3 1.90 Å | 5.92 |
| 4 | C1-C2-C4-C5 135°; C4-C5-N6-N7 169°; C5-N6-N7-H28 77°; C8-C9-N10-C11 -171°; C9-N10-C11-O12 -2°; hydrogen bond N6-H···O3 1.96 Å | 7.82 |
| 5 | C1-C2-C4-C5 -140°; C4-C5-N6-N7 -170°; C5-N6-N7-H28 44°; C8-C9-N10-C11 160°; C9-N10-C11-O12 3°; hydrogen bond N6-H···O3 1.92 Å | 11.87 |

**CO/C=C/[C@]1(C)CC[C@@](CCl)(C(=O)OCOC(F)F)CC1**

| conformer | shape | ΔE (kJ/mol) |
| --- | --- | --- |
| 1 | C1-O2-C3-C4 0°; C3-C4-C5-C6 1°; C8-C9-C10-Cl11 64°; C8-C9-C12-O13 18°; C9-C12-O14-C15 178°; C4 on C5 equatorial; C6 on C5 axial; C10 on C9 axial; C12 on C9 equatorial | 0.00 |
| 2 | C1-O2-C3-C4 0°; C3-C4-C5-C6 116°; C8-C9-C10-Cl11 175°; C8-C9-C12-O13 98°; C9-C12-O14-C15 -178°; C4 on C5 equatorial; C6 on C5 axial; C10 on C9 axial; C12 on C9 equatorial | 1.01 |
| 3 | C1-O2-C3-C4 0°; C3-C4-C5-C6 118°; C8-C9-C10-Cl11 64°; C8-C9-C12-O13 11°; C9-C12-O14-C15 -176°; C4 on C5 equatorial; C6 on C5 axial; C10 on C9 axial; C12 on C9 equatorial | 3.61 |
| 4 | C1-O2-C3-C4 0°; C3-C4-C5-C6 0°; C8-C9-C10-Cl11 175°; C8-C9-C12-O13 108°; C9-C12-O14-C15 -180°; C4 on C5 equatorial; C6 on C5 axial; C10 on C9 axial; C12 on C9 equatorial | 8.53 |
| 5 | C1-O2-C3-C4 174°; C3-C4-C5-C6 118°; C8-C9-C10-Cl11 177°; C8-C9-C12-O13 -63°; C9-C12-O14-C15 180°; C4 on C5 equatorial; C6 on C5 axial; C10 on C9 axial; C12 on C9 equatorial | 19.34 |